## Conformers of C#CC(C)(C)C1CCCCC1, calculated (gas phase, atoms numbered as in the SMILES, hydrogens last, ±0.1 kcal/mol)

conformer: shape | energy above the lowest (kcal/mol)
1: C2-C3-C6-C7 63°; C3 on C6 equatorial | 0.00
2: C2-C3-C6-C7 61°; C3 on C6 equatorial | 0.45
3: C2-C3-C6-C7 -58° | 5.33
4: C2-C3-C6-C7 169° | 5.76
5: C2-C3-C6-C7 -176° | 6.58